Arch cut from copper chloride, Cu13Cl13, calculated:

Root-mean-square spreads of the atoms along three axes (Å): as cut 5.6 × 3.0 × 1.2, relaxed 3.3 × 2.2 × 1.2

Energy released: 15.3 eV, ±2%

---

Car cut from zinc oxide, Zn18O18, heated, 1.5 ps at each temperature:

temperature (K)  bonds left from before heating  pieces  outcome
300              94%                             1       bends but holds
700              90%                             1       bends but holds
1100             90%                             1       bends but holds
1600             83%                             1       rearranges
2200             67%                             1       loses its order

---

Six-legged bug cut from diamond, C21H26, heated, 1.5 ps at each temperature:

temperature (K)  bonds left from before heating  pieces  outcome
300              100%                            1       holds its shape
700              100%                            1       holds its shape
1100             100%                            1       holds its shape
1600             100%                            1       holds its shape
2200             100%                            1       holds its shape

Relaxed (Å):
C -2.59 -0.96 -0.99
C -1.42 -1.76 -0.41
C -1.83 0.09 -1.77
C -0.94 -0.81 -2.63
C -0.91 -0.92 0.78
C -0.90 0.95 -0.88
C -0.28 -1.66 -1.51
C 0.01 -0.02 -3.51
C -0.01 0.08 0.06
C 0.01 1.81 -1.77
C 0.84 -0.85 -0.83
C 0.87 0.89 -2.65
C 0.91 0.94 0.93
C 0.90 2.69 -0.89
C 1.76 -1.73 0.02
C 1.73 0.01 -1.74
C 1.81 0.06 1.80
C 1.77 1.81 -0.00
C 2.66 -0.86 0.91
C 2.65 0.88 -0.87
C 3.54 0.01 0.01
H -3.20 -1.56 -1.68
H -3.25 -0.57 -0.21
H -1.67 -2.78 -0.14
H -2.47 0.75 -2.37
H -1.57 -1.45 -3.25
H -1.73 -0.44 1.31
H -0.36 -1.52 1.51
H -1.52 1.60 -0.25
H 0.07 -2.63 -1.87
H 0.66 -0.69 -4.09
H -0.57 0.56 -4.23
H -0.62 2.44 -2.41
H 1.52 1.50 -3.27
H 0.30 1.60 1.57
H 0.29 3.35 -0.28
H 1.53 3.32 -1.52
H 2.38 -2.33 -0.65
H 1.19 -2.44 0.62
H 2.35 -0.64 -2.37
H 2.47 0.69 2.39
H 1.22 -0.53 2.50
H 2.43 2.44 0.61
H 3.28 -1.50 1.54
H 3.27 1.50 -1.52
H 4.20 0.64 0.62
H 4.17 -0.62 -0.62